Calculated proton affinities (gas phase, 298.15 K, from a machine-learned potential, ±2 kJ/mol):

**CN(C)C1CCOC1**

ion formed,atom,proton affinity (kJ/mol)
C[NH+](C)C1CCOC1,N,956
CN(C)C1CC[OH+]C1,O,830

**CN(C)C1COC(C(N)=O)C1**

ion formed,atom,proton affinity (kJ/mol)
C[NH+](C)C1COC(C(N)=O)C1,N,1000
CN(C)C1COC(C(N)=[OH+])C1,O,896

**CN(C)C1COC(C=O)C1**

ion formed,atom,proton affinity (kJ/mol)
C[NH+](C)C1COC(C=O)C1,N,972
CN(C)C1C[OH+]C(C=O)C1,O,849
CN(C)C1COC(C=[OH+])C1,O,832

**CN(C)C1COC(CO)C1**

ion formed,atom,proton affinity (kJ/mol)
C[NH+](C)C1COC(CO)C1,N,966
CN(C)C1C[OH+]C(CO)C1,O,862

**CN(C)C1COC(Cc2ccccc2)C1**

ion formed,atom,proton affinity (kJ/mol)
C[NH+](C)C1COC(Cc2ccccc2)C1,N,1002
CN(C)C1C[OH+]C(Cc2ccccc2)C1,O,873

**CN(C)C1COC(Cl)C1**

ion formed,atom,proton affinity (kJ/mol)
C[NH+](C)C1COC(Cl)C1,N,950
CN(C)C1C[OH+]C(Cl)C1,O,792

**CN(C)C1COC(F)C1**

ion formed,atom,proton affinity (kJ/mol)
C[NH+](C)C1COC(F)C1,N,949
CN(C)C1C[OH+]C(F)C1,O,788

**CN(C)C1COC(N)C1**

ion formed,atom,proton affinity (kJ/mol)
C[NH+](C)C1COC(N)C1,N,988
CN(C)C1COC([NH3+])C1,N,966